## Electron affinities of radicals, computed (gas phase, 298.15 K, ±2 kJ/mol)

radical,anion,electron affinity (kJ/mol)
[O]C(=O)CC1C=CC=CC1=O,O=C([O-])CC1C=CC=CC1=O,362.5
O=C(O)[CH]C1C=CC=CC1=O,O=C(O)[CH-]C1C=CC=CC1=O,209.8
O=C(O)C[C]1C=CC=CC1=O,O=C(O)C[c-]1ccccc1=O,316.9
COCC([O])CCl,COCC([O-])CCl,242.1
[NH]Cc1ccnnc1,[NH-]Cc1ccnnc1,148.2